Calculated geometry (gas phase, Å, at the energy minimum):

O=C(O)C/C=N/C(=O)CO, C5H7NO4

Rotational constants (GHz): 3.848, 0.490, 0.469

17
O=C(O)C/C=N/C(=O)CO C5H7NO4
C -1.1269 1.2997 0.7747
N -0.8994 0.2289 -0.1088
O 2.5052 -1.3335 -0.4047
H -0.8299 0.2088 2.5699
H 0.9902 0.9570 -0.5095
H -0.2908 -1.5602 -1.7818
H 2.8693 -3.0042 -1.9201
O 2.0538 -2.5791 -2.2147
C 0.2222 0.2080 -0.7054
O -1.7654 1.9965 2.9761
C 1.7992 -1.5884 -1.3434
C -1.5805 0.8843 2.1498
C 0.5339 -0.8551 -1.7038
H -1.6237 2.7703 2.4167
H 0.6811 -0.4083 -2.6902
O -1.0332 2.4634 0.4589
H -2.5052 0.3118 2.0363

O=C(O)C/C=N\C(=O)CO, C5H7NO4

Rotational constants (GHz): 3.224, 0.701, 0.631

17
O=C(O)C/C=N\C(=O)CO C5H7NO4
C -0.2230 -1.4863 0.2192
O -0.3931 1.4058 0.3758
H 2.4959 0.4819 1.1135
H 1.1207 2.8158 0.7644
N 0.1132 -0.6970 1.1613
O -2.3556 0.1549 -1.1166
C -1.7915 -0.9414 -1.6237
O -2.3932 -1.7079 -2.3208
H -1.7219 0.6579 -0.5686
H 0.0313 -2.0018 -1.8311
O 1.9493 2.4561 1.1014
C -0.3225 -1.1612 -1.2416
C 0.3896 0.6396 0.9147
H -0.4908 -2.4989 0.5072
C 1.6962 1.1340 1.4724
H 0.2487 -0.2667 -1.4870
H 1.6468 1.0153 2.5595

O=C(O)C/C=N\C(=O)Cc1ccccc1, C11H11NO3

Rotational constants (GHz): 0.719, 0.636, 0.430

26
O=C(O)C/C=N\C(=O)Cc1ccccc1 C11H11NO3
H -1.1663 -1.0048 -0.1355
C -1.8487 1.2165 -1.1820
O 0.3600 -2.9902 0.2929
H -1.6566 2.8556 0.1432
H 2.3284 -0.6358 2.6891
C 0.4156 -2.2517 -0.8287
C -0.4442 1.0557 1.7199
C 1.2403 1.1273 0.0059
H 1.2158 -3.4302 0.3729
O -2.9980 0.9766 -0.8960
H 3.0694 0.0990 0.4425
H 0.0717 -0.0200 3.5003
H -1.4341 1.3173 2.0706
C 1.6702 -0.0475 2.0657
N -1.1995 0.6194 -2.2726
O 1.3791 -2.2172 -1.5476
C -0.0318 1.4779 0.4551
C 0.4021 0.2994 2.5219
C -0.9906 2.2239 -0.4398
C -0.7737 -0.5748 -2.2229
H 1.5654 1.4434 -0.9767
H -0.4449 2.8306 -1.1604
H -0.2919 -0.9719 -3.1113
H -1.6498 -2.2557 -1.2588
C 2.0880 0.3680 0.8066
C -0.8759 -1.5107 -1.0546

O=C(O)CCC(=O)/N=C\C1CC1, C8H11NO3

Rotational constants (GHz): 1.506, 0.578, 0.479

23
O=C(O)CCC(=O)/N=C\C1CC1 C8H11NO3
H -2.9485 0.6398 0.1260
C -1.0666 0.8057 -0.8315
H -2.7644 -1.1268 -1.7037
H -3.2202 -1.8026 -0.1495
N -0.5943 1.9602 -0.1994
C 0.5553 1.9767 0.3448
O -0.2093 -2.0853 -0.1346
H 1.1959 -0.0814 0.0253
O -0.7785 0.5173 -1.9703
H -1.6372 -0.1503 0.9796
C -2.4199 -1.2895 -0.6845
C 2.3697 0.8149 1.6903
H 2.5833 -0.1655 2.0856
H 2.2150 1.5869 2.4296
H -0.6920 -3.8354 -1.4930
C -1.2444 -2.2246 -0.7361
C 1.5053 0.8635 0.4474
C -2.0634 0.0174 -0.0101
O -1.4854 -3.2862 -1.5252
H 3.2358 2.2441 0.2405
C 2.9780 1.2059 0.3888
H 0.8717 2.9172 0.7973
H 3.6142 0.4980 -0.1175